## Computed tautomeric equilibria (gas phase, 298.15 K, ±1.7 kJ/mol)

tautomer A,tautomer B,ΔH (A to B) (kJ/mol),ΔG (A to B) (kJ/mol)
C=NOC(O)=CCF,C=NOC(=O)CCF,-85,-85
CCC=C(O)NCCN,CCCC(=O)NCCN,-106,-106
CCCC(O)=NCCN,CCCC(=O)NCCN,-53,-55